Bond lengths and angles (calculated, isolated molecules, atoms numbered as in the SMILES, hydrogens last):

COCC[C@](N)(C#N)C(C)=O:

| bond | length (Å) |
| --- | --- |
| C1-O2 | 1.412 |
| O2-C3 | 1.415 |
| C3-C4 | 1.512 |
| C4-C5 | 1.530 |
| C5-N6 | 1.461 |
| C5-C7 | 1.483 |
| C7#N8 | 1.158 |
| C5-C9 | 1.554 |
| C9-C10 | 1.504 |
| C9=O11 | 1.205 |

| angle | value (degrees) |
| --- | --- |
| C1-O2-C3 | 111.5 |
| O2-C3-C4 | 109.7 |
| C3-C4-C5 | 114.6 |
| C4-C5-N6 | 110.1 |
| C4-C5-C7 | 110.0 |
| C4-C5-C9 | 110.1 |
| N6-C5-C7 | 112.4 |
| N6-C5-C9 | 107.9 |
| C7-C5-C9 | 106.3 |
| C5-C7-N8 | 178.0 |
| C5-C9-C10 | 116.3 |
| C5-C9-O11 | 120.8 |
| C10-C9-O11 | 122.9 |

COc1ccccc1C(=O)Nc1c[nH]nc1N:

| bond | length (Å) |
| --- | --- |
| C1-O2 | 1.417 |
| O2-C3 | 1.365 |
| C3:C4 | 1.393 |
| C4:C5 | 1.390 |
| C5:C6 | 1.387 |
| C6:C7 | 1.387 |
| C7:C8 | 1.394 |
| C8-C9 | 1.504 |
| C9=O10 | 1.223 |
| C9-N11 | 1.355 |
| N11-C12 | 1.392 |
| C12:C13 | 1.378 |
| C13:N14 | 1.354 |
| N14:N15 | 1.348 |
| N15:C16 | 1.324 |
| C16-N17 | 1.406 |
| C8:C3 | 1.408 |
| C16:C12 | 1.411 |

| angle | value (degrees) |
| --- | --- |
| C1-O2-C3 | 118.3 |
| O2-C3-C4 | 121.9 |
| O2-C3-C8 | 117.9 |
| C4-C3-C8 | 120.2 |
| C3-C4-C5 | 120.2 |
| C4-C5-C6 | 120.4 |
| C5-C6-C7 | 119.2 |
| C6-C7-C8 | 122.0 |
| C7-C8-C9 | 115.1 |
| C7-C8-C3 | 118.1 |
| C9-C8-C3 | 126.8 |
| C8-C9-O10 | 120.8 |
| C8-C9-N11 | 117.4 |
| O10-C9-N11 | 121.9 |

CP(C)[C@H]1[C@H](Cl)CS[C@H]1CCO:

| bond | length (Å) |
| --- | --- |
| C1-P2 | 1.837 |
| P2-C3 | 1.841 |
| P2-C4 | 1.865 |
| C4-C5 | 1.524 |
| C5-Cl6 | 1.790 |
| C5-C7 | 1.520 |
| C7-S8 | 1.821 |
| S8-C9 | 1.840 |
| C9-C10 | 1.529 |
| C10-C11 | 1.512 |
| C11-O12 | 1.425 |
| C9-C4 | 1.536 |

| angle | value (degrees) |
| --- | --- |
| C1-P2-C3 | 97.2 |
| C1-P2-C4 | 100.9 |
| C3-P2-C4 | 97.9 |
| P2-C4-C5 | 115.7 |
| P2-C4-C9 | 112.7 |
| C5-C4-C9 | 103.9 |
| C4-C5-Cl6 | 113.9 |
| C4-C5-C7 | 106.8 |
| Cl6-C5-C7 | 109.6 |
| C5-C7-S8 | 105.5 |
| C7-S8-C9 | 94.1 |
| S8-C9-C10 | 110.7 |
| S8-C9-C4 | 104.8 |
| C10-C9-C4 | 115.4 |

CP(C)[C@H]1[C@@H](Cl)CS[C@@H]1CCO:

| bond | length (Å) |
| --- | --- |
| C1-P2 | 1.839 |
| P2-C3 | 1.842 |
| P2-C4 | 1.868 |
| C4-C5 | 1.523 |
| C5-Cl6 | 1.797 |
| C5-C7 | 1.521 |
| C7-S8 | 1.819 |
| S8-C9 | 1.841 |
| C9-C10 | 1.528 |
| C10-C11 | 1.523 |
| C11-O12 | 1.415 |
| C9-C4 | 1.530 |

| angle | value (degrees) |
| --- | --- |
| C1-P2-C3 | 97.3 |
| C1-P2-C4 | 99.7 |
| C3-P2-C4 | 99.4 |
| P2-C4-C5 | 114.8 |
| P2-C4-C9 | 112.3 |
| C5-C4-C9 | 105.8 |
| C4-C5-Cl6 | 111.0 |
| C4-C5-C7 | 106.8 |
| Cl6-C5-C7 | 110.0 |
| C5-C7-S8 | 106.5 |
| C7-S8-C9 | 94.2 |
| S8-C9-C10 | 112.5 |
| S8-C9-C4 | 105.2 |
| C10-C9-C4 | 116.3 |